Computed deprotonation enthalpies (gas phase, 298.15 K, from a machine-learned potential, ±3 kJ/mol):

**O=C(Nc1ccc([N+](=O)[O-])s1)c1cccc2ccccc12**

ion formed	atom	deprotonation enthalpy (kJ/mol)
O=C([N-]c1ccc([N+](=O)[O-])s1)c1cccc2ccccc12	N	1339

**O=C(Nc1ccc2c(c1)CCSCC2)c1cncnc1**

ion formed	atom	deprotonation enthalpy (kJ/mol)
O=C([N-]c1ccc2c(c1)CCSCC2)c1cncnc1	N	1388